Calculated geometry (gas phase, Å, at the energy minimum)

27
C12H14S
H -1.0680 -2.8786 -1.4686
C -0.5866 -2.2836 0.5605
C -0.5873 0.1536 1.1860
C 0.6811 -3.1300 0.6614
C 0.3517 1.8550 -0.2389
C -0.2580 -0.8374 0.2717
H -0.6926 4.4554 0.6012
C 1.8899 1.5405 -3.4185
S -0.7613 2.6409 2.1918
C 1.3409 1.2298 -2.3889
H -1.0904 -2.3101 1.5298
C 0.6867 0.8621 -1.1696
C -0.1882 4.2088 1.5324
C 0.3840 -0.4730 -0.9140
C -1.5394 -2.8591 -0.4854
H 2.3729 1.8101 -4.3242
C -0.2864 1.4999 0.9421
H -2.4487 -2.2646 -0.5604
H -0.4444 4.9522 2.2830
H 0.8899 4.2054 1.3893
H 1.3620 -2.7303 1.4115
H -1.8150 -3.8816 -0.2271
H 1.2075 -3.1514 -0.2936
H 0.6543 -1.2204 -1.6471
H 0.4333 -4.1568 0.9305
H 0.5974 2.8813 -0.4638
H -1.0855 -0.1181 2.1092
SMILES: C#Cc1cc(SC)cc(C(C)C)c1

28
C11H12O4S
C 0.2011 -0.7138 0.9689
H 4.0126 0.7391 1.5230
C 4.0088 1.4665 0.7234
O 1.0228 -2.0747 3.0207
S -0.0194 -2.1047 2.0374
H 0.1576 -4.3691 1.5943
H 0.6913 2.2723 -1.3814
H -3.7628 1.1404 -3.1667
H -1.8465 -0.7284 0.3089
O -1.6454 2.3165 -2.2177
O -2.9215 0.7024 -1.3205
H 1.3018 -3.4236 0.5983
C 1.4482 -0.1116 0.9013
C -1.7744 1.3744 -1.4762
C -4.0089 1.1995 -2.1100
C -0.8784 -0.2598 0.2174
H 4.9145 2.0337 0.5720
C -0.6782 0.8223 -0.6326
C 2.9394 1.6788 -0.0480
C 1.6491 0.9845 0.0548
H 2.2460 -0.4971 1.5202
C 0.2848 -3.4838 0.9750
C 0.5732 1.4307 -0.7121
H -4.2196 2.2329 -1.8494
H -4.8528 0.5628 -1.8734
O -1.3969 -2.1498 2.4276
H 2.9937 2.4362 -0.8210
H -0.4401 -3.4764 0.1660
SMILES: C=Cc1cc(C(=O)OC)cc(S(C)(=O)=O)c1

26
C12H12O2
C -2.8352 -0.1235 1.4858
H -2.3594 1.3415 2.9453
C -1.1133 -2.9591 -2.6718
C -0.4833 0.6391 1.0228
H -3.6120 -0.7946 1.1372
C 1.8041 1.4527 0.6315
H -2.3424 -1.6662 -0.5952
H -0.5048 1.3354 1.8481
C -1.5837 -0.1681 0.7177
C -0.3287 -1.1393 -1.1382
C 0.7510 -0.3193 -0.8194
C -0.2050 -2.0644 -2.2723
C -1.4876 -1.0455 -0.3600
H 4.7260 1.9339 -0.6071
H 3.6808 3.1974 0.1016
C -3.0879 0.6511 2.5445
H 1.6572 -0.3665 -1.4055
O 2.8564 1.3149 -0.1899
H -4.0472 0.6078 3.0377
H -0.9195 -3.5952 -3.5222
C 0.6710 0.5645 0.2577
C 3.9706 2.1508 0.1389
H 0.7292 -1.9957 -2.8180
O 1.7910 2.2162 1.5658
H 4.3348 1.9182 1.1359
H -2.0624 -3.0860 -2.1707
SMILES: C=Cc1cc(C=C)cc(C(=O)OC)c1

24
C11H10O3
C 0.3042 0.2850 0.6240
O 1.2153 0.5495 -1.5985
H -0.1083 -1.6079 -2.1720
C -0.6198 -0.0402 2.9317
H -1.6554 -2.2219 1.7763
O -1.5591 -3.7241 -1.7997
C -1.0704 -1.6266 1.0849
H 0.8188 1.1801 0.9384
O 0.0960 2.4859 -1.2563
C -1.6149 -3.2817 -0.6757
H -0.9976 -0.8045 3.6010
C -0.4545 -0.4548 1.5323
C -0.3717 1.1786 3.4182
C 1.9483 2.4262 -2.7954
H -2.1878 -3.8044 0.1106
C 0.9694 1.8772 -1.8049
C -0.2054 -1.2848 -1.1458
H -0.5246 1.3948 4.4646
H -0.0275 1.9895 2.7914
H 1.6817 3.4489 -3.0347
C 0.4099 -0.1330 -0.6954
C -0.9485 -2.0368 -0.2375
H 2.9476 2.3934 -2.3654
H 1.9542 1.8116 -3.6920
SMILES: C=Cc1cc(C=O)cc(OC(C)=O)c1

26
C11H12O3
H 1.5621 3.2765 0.1022
C -0.2779 0.0303 1.9631
H -3.0832 -1.1892 2.5502
C 0.1492 -0.7635 -2.1910
H -0.7058 -2.5951 3.0213
H -0.0535 -0.1920 -4.7376
C 0.9176 -0.0496 -4.2716
O -0.2524 -1.7775 -2.7071
C 0.4962 0.7293 -0.1990
H -0.9783 -2.3138 -0.3842
H 0.6920 2.2822 2.8689
H -0.4064 0.2176 3.0223
H 1.7209 4.1294 1.7274
C 0.0199 -0.4551 -0.7419
H 1.5190 -0.9420 -4.4230
H 1.4155 0.8228 -4.6784
C 0.3479 0.9891 1.1688
H 0.9808 1.4448 -0.8457
C 1.4007 3.2617 1.1709
C -1.4269 -2.1764 2.3208
H -1.8188 -2.9974 1.7152
C 0.8292 2.2279 1.7950
O -2.4431 -1.6054 3.1314
O 0.7654 0.2143 -2.8732
C -0.6112 -1.4027 0.0688
C -0.7587 -1.1663 1.4264
SMILES: C=Cc1cc(CO)cc(C(=O)OC)c1

18
C8H8OS
C 1.7284 0.7967 0.2344
S 3.1227 1.8670 0.1087
C -2.8446 0.0378 -1.4094
C 0.5875 -1.1331 1.0816
C -0.5422 -0.8103 0.3472
C 1.7303 -0.3382 1.0334
O 0.6455 -2.2308 1.8873
C -1.7093 0.7267 -1.2629
H 2.5909 -0.6219 1.6216
H 3.9144 1.1830 0.9395
H -0.1926 -2.6957 1.8419
C -0.5443 0.3322 -0.4600
H 0.5985 2.0179 -1.1295
H -3.6437 0.4215 -2.0252
H -1.6081 1.6738 -1.7802
C 0.5950 1.1319 -0.5083
H -1.4188 -1.4418 0.4101
H -3.0096 -0.9168 -0.9303
SMILES: C=Cc1cc(O)cc(S)c1